Calculated positions (Å), a relaxed molecule. Atoms in the order of the SMILES, hydrogens last

**O=[N+]([O-])c1ccc(N2C=CC=CC2)cc1**

Bonds of each atom but hydrogen, with their lengths:
O1: N2 1.224
N2: O1 1.224, O3 1.223, C4 1.459
O3: N2 1.223
C4: N2 1.459, C5 1.387, C15 1.385
C5: C4 1.387, C6 1.382, H16 1.079
C6: C5 1.382, C7 1.406, H17 1.080
C7: C6 1.406, N8 1.386, C14 1.403
N8: C7 1.386, C9 1.389, C13 1.461
C9: N8 1.389, C10 1.344, H18 1.080
C10: C9 1.344, C11 1.452, H19 1.078
C11: C10 1.452, C12 1.340, H20 1.080
C12: C11 1.340, C13 1.503, H21 1.080
C13: N8 1.461, C12 1.503, H22 1.088, H23 1.101
C14: C7 1.403, C15 1.386, H24 1.078
C15: C4 1.385, C14 1.386, H25 1.079

Double bonds: O1=N2, C9=C10, C11=C12
Aromatic bonds: C4:C5, C4:C15, C5:C6, C6:C7, C7:C14, C14:C15

Angles: O1–N2–O3 125°, O1–N2–C4 118°, O3–N2–C4 118°, N2–C4–C5 119°, N2–C4–C15 119°, C5–C4–C15 121°, C4–C5–C6 119°, C5–C6–C7 121°, C6–C7–N8 120°, C6–C7–C14 119°, N8–C7–C14 121°, C7–N8–C9 121°, C7–N8–C13 120°, C9–N8–C13 118°, N8–C9–C10 122°, C9–C10–C11 119°, C10–C11–C12 120°, C11–C12–C13 121°, N8–C13–C12 110°, C7–C14–C15 121°, C4–C15–C14 119°

atom x y z
O1 -1.150 1.233 4.924
N2 -0.984 1.956 3.950
O3 -1.073 3.176 3.969
C4 -0.653 1.317 2.681
C5 -0.585 -0.067 2.615
C6 -0.280 -0.671 1.410
C7 -0.022 0.102 0.264
N8 0.296 -0.513 -0.937
C9 0.942 -1.743 -0.955
C10 1.100 -2.441 -2.093
C11 0.508 -1.928 -3.315
C12 0.069 -0.663 -3.357
C13 0.256 0.253 -2.180
C14 -0.103 1.499 0.361
C15 -0.421 2.105 1.566
H16 -0.792 -0.653 3.497
H17 -0.278 -1.749 1.346
H18 1.311 -2.095 -0.003
H19 1.624 -3.383 -2.074
H20 0.403 -2.577 -4.172
H21 -0.398 -0.255 -4.241
H22 -0.580 0.947 -2.119
H23 1.173 0.851 -2.296
H24 0.111 2.121 -0.493
H25 -0.476 3.179 1.652